Computed torsional energies (gas phase, the rest relaxed at each angle, atoms numbered as in the SMILES, hydrogens last, ±0.004 eV)

**NC(=O)[C@@H]1CS1**

N1-C2-C4-C5 angle (degrees)	relative energy (eV)
-150	0.097
-120	0.166
-90	0.244
-60	0.263
-30	0.223
0	0.151
30	0.038
60	0.000
90	0.046
120	0.115
150	0.108
180	0.073

**O/C=C/c1ccccc1**

C2-C3-C4-C5 angle (degrees)	relative energy (eV)
-150	0.004
-120	0.067
-90	0.127
-60	0.067
-30	0.004
0	0.002
30	0.004
60	0.067
90	0.127
120	0.067
150	0.004
180	0.002